Enthalpies of homolysis, calculated (gas phase, 298.15 K, some bonds left out, machine-learned potential, ±0.5 kcal/mol)

CN(C)CNS(=O)(=O)c1cccc(C=O)c1

bond  radicals formed                                         enthalpy of homolysis (kcal/mol)
N-S   CN(C)C[NH] + O=Cc1cccc([S](=O)=O)c1                     75.1
C-N   C[N]C + [CH2]NS(=O)(=O)c1cccc(C=O)c1                    77.6
C-N   methyl radical, [CH3] + C[N]CNS(=O)(=O)c1cccc(C=O)c1    80.5
C-S   CN(C)CN[S](=O)=O + O=Cc1c[c]ccc1                        84.0
C-N   [CH2]N(C)C + [NH]S(=O)(=O)c1cccc(C=O)c1                 86.9
C-H   CN(C)CNS(=O)(=O)c1cccc([C]=O)c1 + hydrogen atom, [H]    90.7
C-H   CN(C)[CH]NS(=O)(=O)c1cccc(C=O)c1 + hydrogen atom, [H]   91.0
C-H   [CH2]N(C)CNS(=O)(=O)c1cccc(C=O)c1 + hydrogen atom, [H]  93.7
C-C   CN(C)CNS(=O)(=O)c1c[c]ccc1 + formyl radical, [CH]=O     98.4
N-H   CN(C)C[N]S(=O)(=O)c1cccc(C=O)c1 + hydrogen atom, [H]    101.1
C-H   CN(C)CNS(=O)(=O)c1c[c]cc(C=O)c1 + hydrogen atom, [H]    113.3
C-H   CN(C)CNS(=O)(=O)c1cc[c]c(C=O)c1 + hydrogen atom, [H]    114.1
C-H   CN(C)CNS(=O)(=O)c1[c]ccc(C=O)c1 + hydrogen atom, [H]    114.3
C-H   CN(C)CNS(=O)(=O)c1[c]c(C=O)ccc1 + hydrogen atom, [H]    115.5

CC(OO)B(O)O

bond  radicals formed                        enthalpy of homolysis (kcal/mol)
O-O   CC([O])B(O)O + hydroxyl radical, [OH]  38.1
C-O   C[CH]B(O)O + [O]O                      61.7
C-C   methyl radical, [CH3] + OO[CH]B(O)O    78.6
O-H   CC(O[O])B(O)O + hydrogen atom, [H]     85.7
C-H   [CH2]C(OO)B(O)O + hydrogen atom, [H]   101.2
O-H   CC(OO)B([O])O + hydrogen atom, [H]     112.5
B-O   CC([B]O)OO + hydroxyl radical, [OH]    148.1

CCCS(=O)(=O)NCO

bond  radicals formed                              enthalpy of homolysis (kcal/mol)
N-S   CCC[S](=O)=O + [NH]CO                        76.4
C-S   [CH2]CC + O=[S](=O)NCO                       77.5
C-C   methyl radical, [CH3] + [CH2]CS(=O)(=O)NCO   89.4
C-N   CCCS([NH])(=O)=O + [CH2]O                    91.4
C-C   ethyl radical, [CH2]C + [CH2]S(=O)(=O)NCO    92.1
C-O   [CH2]NS(=O)(=O)CCC + hydroxyl radical, [OH]  95.7
C-H   CCCS(=O)(=O)N[CH]O + hydrogen atom, [H]      97.0
C-H   C[CH]CS(=O)(=O)NCO + hydrogen atom, [H]      98.0
C-H   CC[CH]S(=O)(=O)NCO + hydrogen atom, [H]      100.4
C-H   [CH2]CCS(=O)(=O)NCO + hydrogen atom, [H]     102.0
N-H   CCCS(=O)(=O)[N]CO + hydrogen atom, [H]       104.5
O-H   CCCS(=O)(=O)NC[O] + hydrogen atom, [H]       107.5

CC(C)(C)NC(=O)NCl

bond  radicals formed                              enthalpy of homolysis (kcal/mol)
Cl-N  CC(C)(C)NC([NH])=O + chlorine atom, [Cl]     61.7
C-N   CC(C)(C)N[C]=O + [NH]Cl                      80.5
C-C   methyl radical, [CH3] + C[C](C)NC(=O)NCl     85.5
N-H   CC(C)(C)NC(=O)[N]Cl + hydrogen atom, [H]     92.8
C-N   tert-butyl radical, C[C](C)C + [NH]C(=O)NCl  94.3
C-H   [CH2]C(C)(C)NC(=O)NCl + hydrogen atom, [H]   103.3
N-H   CC(C)(C)[N]C(=O)NCl + hydrogen atom, [H]     107.0

CC(=O)N=CNC(C)=O

bond  radicals formed                            enthalpy of homolysis (kcal/mol)
C-C   methyl radical, [CH3] + CC(=O)NC=N[C]=O    82.0
C-N   acetyl radical, C[C]=O + CC(=O)NC=[N]      84.7
C-C   CC(=O)N=CN[C]=O + methyl radical, [CH3]    91.2
C-N   CC(=O)N=C[NH] + acetyl radical, C[C]=O     95.2
C-H   [CH2]C(=O)N=CNC(C)=O + hydrogen atom, [H]  96.5
C-H   [CH2]C(=O)NC=NC(C)=O + hydrogen atom, [H]  97.9
C-H   CC(=O)N=[C]NC(C)=O + hydrogen atom, [H]    103.9
C-N   [CH]=NC(C)=O + CC([NH])=O                  107.9
N-H   CC(=O)[N]C=NC(C)=O + hydrogen atom, [H]    111.9

CCc1cncc(O)c1

bond  radicals formed                           enthalpy of homolysis (kcal/mol)
C-C   methyl radical, [CH3] + [CH2]c1cncc(O)c1  77.9
C-H   C[CH]c1cncc(O)c1 + hydrogen atom, [H]     87.5
O-H   CCc1cncc([O])c1 + hydrogen atom, [H]      87.9
C-H   [CH2]Cc1cncc(O)c1 + hydrogen atom, [H]    101.7
C-C   ethyl radical, [CH2]C + Oc1c[c]cnc1       102.7
C-H   CCc1cn[c]c(O)c1 + hydrogen atom, [H]      106.1
C-H   CCc1[c]ncc(O)c1 + hydrogen atom, [H]      108.1
C-O   CCc1c[c]cnc1 + hydroxyl radical, [OH]     111.1
C-H   CCc1[c]c(O)cnc1 + hydrogen atom, [H]      112.9

C#CCCC(=C=O)c1ccncc1

bond  radicals formed                               enthalpy of homolysis (kcal/mol)
C-C   C#C[CH2] + [CH2]C(=C=O)c1ccncc1               69.3
C-C   C#CC[CH2] + O=C=[C]c1ccncc1                   88.9
C-H   C#C[CH]CC(=C=O)c1ccncc1 + hydrogen atom, [H]  89.3
C-H   C#CC[CH]C(=C=O)c1ccncc1 + hydrogen atom, [H]  91.8
C-C   C#CCC[C]=C=O + [c]1ccncc1                     105.8
C-H   C#CCCC(=C=O)c1c[c]ncc1 + hydrogen atom, [H]   107.1
C-H   C#CCCC(=C=O)c1[c]cncc1 + hydrogen atom, [H]   112.5
C-C   [C]#C + [CH2]CC(=C=O)c1ccncc1                 125.4
C-H   [C]#CCCC(=C=O)c1ccncc1 + hydrogen atom, [H]   133.4

O=CCCc1cccc(Br)c1

bond  radicals formed                              enthalpy of homolysis (kcal/mol)
C-C   [CH2]C=O + [CH2]c1cccc(Br)c1                 71.0
C-Br  O=CCCc1c[c]ccc1 + bromine atom, [Br]         82.3
C-C   formyl radical, [CH]=O + [CH2]Cc1cccc(Br)c1  84.2
C-H   O=CC[CH]c1cccc(Br)c1 + hydrogen atom, [H]    88.9
C-H   O=[C]CCc1cccc(Br)c1 + hydrogen atom, [H]     89.3
C-H   O=C[CH]Cc1cccc(Br)c1 + hydrogen atom, [H]    90.7
C-C   [CH2]CC=O + Brc1c[c]ccc1                     102.9
C-H   O=CCCc1c[c]cc(Br)c1 + hydrogen atom, [H]     112.7
C-H   O=CCCc1[c]ccc(Br)c1 + hydrogen atom, [H]     113.1
C-H   O=CCCc1[c]c(Br)ccc1 + hydrogen atom, [H]     113.5
C-H   O=CCCc1cc[c]c(Br)c1 + hydrogen atom, [H]     114.2